Reaction thermochemistry (computed, gas phase, 298.15 K, from a machine-learned potential, ±3 kJ/mol):

reaction: ΔH (kJ/mol)
CS(=O)c1cncs1 + ClCl (chlorine) ⇌ O=S(CCl)c1cncs1 + Cl (hydrogen chloride): -105.3
CS(=O)c1cncs1 + ClCl (chlorine) ⇌ CS(=O)c1cnc(Cl)s1 + Cl (hydrogen chloride): -110.7
CS(=O)c1cncs1 + ClCl (chlorine) ⇌ CS(=O)c1scnc1Cl + Cl (hydrogen chloride): -118.2
CS(=O)c1cncs1 + O[N+](=O)[O-] (nitric acid) ⇌ CS(=O)c1cnc([N+](=O)[O-])s1 + O (water): -93.9
CS(=O)c1cncs1 + O[N+](=O)[O-] (nitric acid) ⇌ CS(=O)c1scnc1[N+](=O)[O-] + O (water): -112.5